Conformers, computed (gas phase, atoms numbered as in the SMILES, hydrogens last, from a machine-learned potential, ±0.4 kJ/mol)

CC(=O)O[C@@H]1C(=O)NC(=O)[C@@H]1c1ccc(C)cc1

conformer: shape, energy above the lowest (kJ/mol)
- 1: C1-C2-O4-C5 -174°; C2-O4-C5-C6 -168°; C9-C11-C12-C13 -47°, 0.0
- 2: C1-C2-O4-C5 -174°; C2-O4-C5-C6 -167°; C9-C11-C12-C13 -44°, 0.0
- 3: C1-C2-O4-C5 -174°; C2-O4-C5-C6 -169°; C9-C11-C12-C13 136°, 0.2
- 4: C1-C2-O4-C5 -173°; C2-O4-C5-C6 -168°; C9-C11-C12-C13 135°, 0.3
- 5: C1-C2-O4-C5 174°; C2-O4-C5-C6 51°; C9-C11-C12-C13 160°, 4.0

CC(=O)O[C@@H]1C(=O)NC(=O)[C@H]1c1ccc(C)cc1

- 1: C1-C2-O4-C5 -175°; C2-O4-C5-C6 52°; C9-C11-C12-C13 42°, 0.0
- 2: C1-C2-O4-C5 174°; C2-O4-C5-C6 -97°; C9-C11-C12-C13 45°, 3.1
- 3: C1-C2-O4-C5 175°; C2-O4-C5-C6 -99°; C9-C11-C12-C13 52°, 3.3
- 4: C1-C2-O4-C5 177°; C2-O4-C5-C6 -167°; C9-C11-C12-C13 8°, 4.0
- 5: C1-C2-O4-C5 179°; C2-O4-C5-C6 -166°; C9-C11-C12-C13 14°, 4.2

ONc1cc(O[C@@H]2CC[C@@H]3OCOC[C@@H]3CSC2)nc2c1SCS2

- 1: H25-O1-N2-C3 120°; O1-N2-C3-C4 -21°; C4-C5-O6-C7 -179°; C5-O6-C7-C8 -158°; C9 on C10 equatorial; C16 on C15 axial, 0.0
- 2: H25-O1-N2-C3 -119°; O1-N2-C3-C4 -141°; C4-C5-O6-C7 179°; C5-O6-C7-C8 -157°; C9 on C10 equatorial; C16 on C15 axial, 2.2
- 3: H25-O1-N2-C3 -121°; O1-N2-C3-C4 21°; C4-C5-O6-C7 -174°; C5-O6-C7-C8 -161°; C9 on C10 equatorial; C16 on C15 axial, 4.2
- 4: H25-O1-N2-C3 -123°; O1-N2-C3-C4 23°; C4-C5-O6-C7 0°; C5-O6-C7-C8 -80°; C9 on C10 equatorial; C16 on C15 axial, 13.1
- 5: H25-O1-N2-C3 113°; O1-N2-C3-C4 124°; C4-C5-O6-C7 -172°; C5-O6-C7-C8 -161°; C9 on C10 equatorial; C16 on C15 axial, 17.1